Calculated conformers (isolated molecules, atoms numbered as in the SMILES, hydrogens last, ±0.4 kJ/mol)

CP(C)C/C(O)=C\CC(=O)O:

{"conformer": "1", "shape": "C1-P2-C4-C5 176°; P2-C4-C5-O6 51°; C4-C5-O6-H20 -18°; C5-C7-C8-C9 86°; C7-C8-C9-O10 -101°", "energy_above_the_lowest_kj_per_mol": 0.0}
{"conformer": "2", "shape": "C1-P2-C4-C5 47°; P2-C4-C5-O6 -85°; C4-C5-O6-H20 178°; C5-C7-C8-C9 -122°; C7-C8-C9-O10 -11°", "energy_above_the_lowest_kj_per_mol": 1.1}
{"conformer": "3", "shape": "C1-P2-C4-C5 -46°; P2-C4-C5-O6 85°; C4-C5-O6-H20 179°; C5-C7-C8-C9 -136°; C7-C8-C9-O10 -11°", "energy_above_the_lowest_kj_per_mol": 3.3}
{"conformer": "4", "shape": "C1-P2-C4-C5 173°; P2-C4-C5-O6 -103°; C4-C5-O6-H20 177°; C5-C7-C8-C9 -117°; C7-C8-C9-O10 -101°", "energy_above_the_lowest_kj_per_mol": 3.9}
{"conformer": "5", "shape": "C1-P2-C4-C5 166°; P2-C4-C5-O6 -101°; C4-C5-O6-H20 175°; C5-C7-C8-C9 -132°; C7-C8-C9-O10 -8°", "energy_above_the_lowest_kj_per_mol": 4.3}

O=C1[C@H](Cl)CC[C@H]1[C@H]1CO1:

{"conformer": "1", "shape": "C6-C7-C8-C9 -41°", "energy_above_the_lowest_kj_per_mol": 0.0}
{"conformer": "2", "shape": "C6-C7-C8-C9 -29°", "energy_above_the_lowest_kj_per_mol": 1.7}
{"conformer": "3", "shape": "C6-C7-C8-C9 -150°", "energy_above_the_lowest_kj_per_mol": 5.1}
{"conformer": "4", "shape": "C6-C7-C8-C9 -151°", "energy_above_the_lowest_kj_per_mol": 5.1}

O=C1[C@@H](Cl)CC[C@H]1[C@H]1CO1:

{"conformer": "1", "shape": "C6-C7-C8-C9 -154°", "energy_above_the_lowest_kj_per_mol": 0.0}
{"conformer": "2", "shape": "C6-C7-C8-C9 -43°", "energy_above_the_lowest_kj_per_mol": 3.0}
{"conformer": "3", "shape": "C6-C7-C8-C9 -151°", "energy_above_the_lowest_kj_per_mol": 5.4}